Calculated positions (Å), a relaxed molecule. Atoms in the order of the SMILES, hydrogens last

Positions:
C1 -1.019 0.632 -2.904
S2 -1.398 1.404 -1.323
O3 -2.532 0.656 -0.742
C4 0.077 0.845 -0.504
C5 -0.033 0.047 0.554
C6 1.137 -0.462 1.321
S7 1.394 -2.259 1.085
C8 1.022 -0.257 2.818
O9 0.005 0.071 3.371
H10 -0.085 1.038 -3.292
H11 -0.949 -0.442 -2.750
H12 -1.839 0.873 -3.577
H13 1.015 1.232 -0.884
H14 -1.022 -0.259 0.875
H15 2.073 -0.018 0.976
H16 0.211 -2.622 1.597
H17 1.945 -0.478 3.379

Bonds of each atom but hydrogen, with their lengths:
C1: S2 1.800, H10 1.090, H11 1.087, H12 1.088
S2: C1 1.800, O3 1.478, C4 1.777
O3: S2 1.478
C4: S2 1.777, C5 1.330, H13 1.084
C5: C4 1.330, C6 1.489, H14 1.084
C6: C5 1.489, S7 1.831, C8 1.515, H15 1.092
S7: C6 1.831, H16 1.339
C8: C6 1.515, O9 1.203, H17 1.102
O9: C8 1.203

Double bonds: S2=O3, C4=C5, C8=O9

SMILES: C[S@@](=O)/C=C/[C@H](S)C=O